Computed conformers (isolated molecules, atoms numbered as in the SMILES, hydrogens last, ±0.4 kJ/mol)

**COC(=O)/C(C)=C/c1ccc(N)cc1**

conformer: shape | energy above the lowest (kJ/mol)
1: C1-O2-C3-O4 0°; O2-C3-C5-C6 180°; C5-C7-C8-C9 31°; C10-C11-N12-H24 -26° | 0.0
2: C1-O2-C3-O4 0°; O2-C3-C5-C6 2°; C5-C7-C8-C9 149°; C10-C11-N12-H24 156° | 1.2
3: C1-O2-C3-O4 0°; O2-C3-C5-C6 2°; C5-C7-C8-C9 149°; C10-C11-N12-H24 -27° | 1.3
4: C1-O2-C3-O4 0°; O2-C3-C5-C6 -179°; C5-C7-C8-C9 90°; C10-C11-N12-H24 26° | 10.6

**COC(=O)/C(C)=C\c1ccc(N)cc1**

1: C1-O2-C3-O4 5°; O2-C3-C5-C6 -129°; C5-C7-C8-C9 -147°; C10-C11-N12-H24 -27° | 0.0
2: C1-O2-C3-O4 -5°; O2-C3-C5-C6 131°; C5-C7-C8-C9 146°; C10-C11-N12-H24 -157° | 0.3
3: C1-O2-C3-O4 0°; O2-C3-C5-C6 19°; C5-C7-C8-C9 30°; C10-C11-N12-H24 157° | 4.7
4: C1-O2-C3-O4 1°; O2-C3-C5-C6 -12°; C5-C7-C8-C9 32°; C10-C11-N12-H24 -27° | 5.0
5: C1-O2-C3-O4 0°; O2-C3-C5-C6 55°; C5-C7-C8-C9 33°; C10-C11-N12-H24 -28° | 5.2

**COC(=O)/C(C)=C/c1ccccc1**

1: C1-O2-C3-O4 -1°; O2-C3-C5-C6 180°; C5-C7-C8-C9 -38° | 0.0
2: C1-O2-C3-O4 0°; O2-C3-C5-C6 -3°; C5-C7-C8-C9 38° | 0.9

**COC(=O)/C(C)=C\c1ccccc1**

1: C1-O2-C3-O4 -5°; O2-C3-C5-C6 130°; C5-C7-C8-C9 143° | 0.0
2: C1-O2-C3-O4 6°; O2-C3-C5-C6 -130°; C5-C7-C8-C9 41° | 0.0
3: C1-O2-C3-O4 0°; O2-C3-C5-C6 -50°; C5-C7-C8-C9 -38° | 5.2
4: C1-O2-C3-O4 1°; O2-C3-C5-C6 -22°; C5-C7-C8-C9 49° | 6.8

**COC(=O)/C=C(/C)C(F)(F)F**

1: C1-O2-C3-O4 5°; O2-C3-C5-C6 55°; C5-C6-C8-F9 151° | 0.0
2: C1-O2-C3-O4 -1°; O2-C3-C5-C6 -159°; C5-C6-C8-F9 48° | 0.8
3: C1-O2-C3-O4 0°; O2-C3-C5-C6 180°; C5-C6-C8-F9 180° | 0.8
4: C1-O2-C3-O4 -178°; O2-C3-C5-C6 -90°; C5-C6-C8-F9 -121° | 27.4

18
COC(=O)/C=C(/C)C(F)(F)F conformer 1, 0.0 kJ/mol
C -0.772 -0.256 -2.980
O -0.463 0.245 -1.673
C 0.774 -0.033 -1.255
O 1.613 -0.579 -1.924
C 1.031 0.467 0.123
C 0.323 0.209 1.224
C 0.676 0.781 2.563
C -0.901 -0.674 1.208
F -1.055 -1.279 2.394
F -0.841 -1.641 0.290
F -2.015 0.030 0.987
H -0.087 0.159 -3.714
H -1.790 0.061 -3.177
H -0.696 -1.340 -2.990
H 1.926 1.068 0.210
H 1.497 1.485 2.464
H -0.181 1.301 2.991
H 0.961 -0.003 3.261

18
COC(=O)/C=C(/C)C(F)(F)F conformer 2, 0.8 kJ/mol
C -0.367 -2.966 1.760
O -0.719 -2.067 0.702
C -0.162 -0.847 0.809
O 0.550 -0.514 1.718
C -0.600 -0.009 -0.334
C -0.003 1.092 -0.801
C -0.582 1.870 -1.943
C 1.290 1.639 -0.229
F 2.227 0.705 -0.080
F 1.102 2.242 0.944
F 1.802 2.563 -1.058
H -0.871 -3.897 1.529
H -0.702 -2.571 2.715
H 0.710 -3.107 1.790
H -1.501 -0.350 -0.825
H -1.538 1.446 -2.237
H -0.728 2.912 -1.662
H 0.092 1.860 -2.798

18
COC(=O)/C=C(/C)C(F)(F)F conformer 3, 0.8 kJ/mol
C 1.396 2.443 -2.058
O 0.925 1.114 -1.811
C 0.453 0.922 -0.565
O 0.422 1.781 0.275
C 0.002 -0.484 -0.433
C -0.527 -1.071 0.647
C -0.931 -2.513 0.624
C -0.760 -0.347 1.960
F -1.308 -1.187 2.855
F -1.604 0.675 1.836
F 0.371 0.097 2.502
H 2.213 2.684 -1.382
H 1.735 2.445 -3.087
H 0.593 3.161 -1.913
H 0.129 -1.081 -1.325
H -1.992 -2.620 0.843
H -0.390 -3.076 1.383
H -0.725 -2.944 -0.351

18
COC(=O)/C=C(/C)C(F)(F)F conformer 4, 27.4 kJ/mol
C -1.438 1.699 -0.998
O -2.083 0.447 -1.244
C -1.715 -0.635 -0.539
O -2.227 -1.697 -0.751
C -0.738 -0.461 0.586
C 0.592 -0.520 0.540
C 1.461 -0.462 1.759
C 1.344 -0.654 -0.752
F 2.105 -1.753 -0.756
F 2.170 0.392 -0.924
F 0.553 -0.707 -1.823
H -0.402 1.673 -1.329
H -1.989 2.424 -1.584
H -1.484 1.970 0.055
H -1.209 -0.371 1.559
H 2.150 0.381 1.702
H 0.852 -0.358 2.653
H 2.058 -1.369 1.846

**COC(=O)/C=C(/C)C(N)=O**

1: C1-O2-C3-O4 1°; O2-C3-C5-C6 163°; C5-C6-C8-N9 29°; C6-C8-N9-H18 -175°; hydrogen bond N9-H···O4 1.80 Å | 0.0
2: C1-O2-C3-O4 3°; O2-C3-C5-C6 2°; C5-C6-C8-N9 -84°; C6-C8-N9-H18 174° | 12.5

19
COC(=O)/C=C(/C)C(N)=O conformer 1, 0.0 kJ/mol
C -0.297 -1.034 -3.349
O 0.133 -0.089 -2.362
C -0.000 -0.502 -1.095
O -0.441 -1.597 -0.820
C 0.498 0.552 -0.188
C 0.307 0.752 1.130
C 0.936 1.953 1.771
C -0.550 -0.024 2.108
N -0.765 -1.335 1.883
O -0.966 0.559 3.096
H -0.157 -0.539 -4.302
H -1.342 -1.290 -3.197
H 0.305 -1.937 -3.291
H 1.086 1.292 -0.714
H 1.540 1.646 2.624
H 0.163 2.611 2.162
H 1.558 2.492 1.062
H -1.400 -1.785 2.518
H -0.610 -1.725 0.963

19
COC(=O)/C=C(/C)C(N)=O conformer 2, 12.5 kJ/mol
C 0.222 0.507 2.954
O 0.092 0.282 1.546
C -0.650 1.197 0.902
O -1.132 2.162 1.444
C -0.834 0.907 -0.533
C -0.385 -0.151 -1.220
C -0.720 -0.355 -2.666
C 0.422 -1.285 -0.643
N 1.762 -1.058 -0.557
O -0.091 -2.362 -0.423
H 0.826 -0.313 3.323
H -0.757 0.505 3.425
H 0.705 1.462 3.142
H -1.445 1.644 -1.035
H 0.190 -0.425 -3.263
H -1.333 0.458 -3.046
H -1.257 -1.296 -2.781
H 2.301 -1.769 -0.093
H 2.084 -0.111 -0.477